**Calculated electron affinities of radicals (gas phase, 298.15 K, ±2 kJ/mol)**

radical	anion	electron affinity (kJ/mol)
N#Cc1ccc(C([O])(O)CCO)cc1	N#Cc1ccc(C([O-])(O)CCO)cc1	357